# Bond dissociation enthalpy by substituent (computed, isolated molecules, 298.15 K, from a machine-learned potential, ±0.6 kcal/mol)

substituent: molecule | product | bond dissociation enthalpy (kcal/mol)
tert-butyl: COC(=O)CNC(=O)NCC(C)(C)C | COC(=O)C[N]C(=O)NCC(C)(C)C + [H] | 103.2
H: CNC(=O)NCC(=O)OC | CNC(=O)[N]CC(=O)OC + [H] | 104.0
nitro: COC(=O)CNC(=O)NC[N+](=O)[O-] | COC(=O)C[N]C(=O)NC[N+](=O)[O-] + [H] | 107.4
ethyl: CCCNC(=O)NCC(=O)OC | CCCNC(=O)[N]CC(=O)OC + [H] | 104.0
acetoxy: COC(=O)CNC(=O)NCOC(C)=O | COC(=O)C[N]C(=O)NCOC(C)=O + [H] | 104.6

fluoromethyl: COc1ccc(CC(=O)CF)cc1 | [CH2]c1ccc(OC)cc1 + O=[C]CF | 72.8
H: COc1ccc(CC=O)cc1 | [CH2]c1ccc(OC)cc1 + [CH]=O | 70.8
methoxy: COC(=O)Cc1ccc(OC)cc1 | CO[C]=O + [CH2]c1ccc(OC)cc1 | 80.4
amino: COc1ccc(CC(N)=O)cc1 | [CH2]c1ccc(OC)cc1 + N[C]=O | 75.5
hydroxymethyl: COc1ccc(CC(=O)CO)cc1 | [CH2]c1ccc(OC)cc1 + O=[C]CO | 74.1